Conformers (calculated, gas phase, atoms numbered as in the SMILES, hydrogens last, from a machine-learned potential, ±0.4 kJ/mol)

CC[C@@H]1CC[C@H](C(F)(F)F)C1=O

conformer	shape	ΔE (kJ/mol)
1	C1-C2-C3-C4 60°; C5-C6-C7-F8 -59°	0.0
2	C1-C2-C3-C4 -177°; C5-C6-C7-F8 54°	0.2
3	C1-C2-C3-C4 -72°; C5-C6-C7-F8 174°	0.4
4	C1-C2-C3-C4 -166°; C5-C6-C7-F8 -58°	1.8

CC[C@@H]1CC[C@@H](C)C1=O

conformer	shape	ΔE (kJ/mol)
1	C1-C2-C3-C4 -65°	0.0
2	C1-C2-C3-C4 59°	1.8
3	C1-C2-C3-C4 -166°	3.3
4	C1-C2-C3-C4 -71°	7.7
5	C1-C2-C3-C4 -176°	8.1

CC[C@@H]1CC[C@H](C)C1=O

conformer	shape	ΔE (kJ/mol)
1	C1-C2-C3-C4 -65°	0.0
2	C1-C2-C3-C4 58°	1.1
3	C1-C2-C3-C4 -174°	1.5
4	C1-C2-C3-C4 -165°	2.9

CC[C@@H]1CC[C@@H](CC)C1=O

conformer	shape	ΔE (kJ/mol)
1	C1-C2-C3-C4 -64°; C5-C6-C7-C8 -64°	0.0
2	C1-C2-C3-C4 -64°; C5-C6-C7-C8 59°	1.7
3	C1-C2-C3-C4 -166°; C5-C6-C7-C8 -64°	3.2
4	C1-C2-C3-C4 59°; C5-C6-C7-C8 58°	3.5
5	C1-C2-C3-C4 -165°; C5-C6-C7-C8 -166°	6.7

CC[C@@H]1CC[C@H](CC)C1=O

conformer	shape	ΔE (kJ/mol)
1	C1-C2-C3-C4 -65°; C5-C6-C7-C8 175°	0.0
2	C1-C2-C3-C4 59°; C5-C6-C7-C8 72°	0.1
3	C1-C2-C3-C4 -175°; C5-C6-C7-C8 -60°	0.7
4	C1-C2-C3-C4 -74°; C5-C6-C7-C8 165°	1.6
5	C1-C2-C3-C4 59°; C5-C6-C7-C8 -54°	2.0

CC[C@@H]1CC[C@H](O)C1=O

conformer	shape	ΔE (kJ/mol)
1	C1-C2-C3-C4 55°; C5-C6-O7-H21 -136°; hydrogen bond O7-H···O9 2.20 Å	0.0
2	C1-C2-C3-C4 -174°; C5-C6-O7-H21 -142°; hydrogen bond O7-H···O9 2.23 Å	2.2
3	C1-C2-C3-C4 -64°; C5-C6-O7-H21 -165°	4.6
4	C1-C2-C3-C4 -168°; C5-C6-O7-H21 -154°	6.2
5	C1-C2-C3-C4 57°; C5-C6-O7-H21 -166°	6.3